Computed bond dissociation enthalpies (gas phase, 298.15 K, ±0.5 kcal/mol)

CC(O)c1ccco1

{"bond": "C-H", "radicals_formed": "CC(O)c1[c]cco1 + [H]", "bond_dissociation_enthalpy_kcal_per_mol": 120.0}
{"bond": "C-H", "radicals_formed": "CC(O)c1c[c]co1 + [H]", "bond_dissociation_enthalpy_kcal_per_mol": 119.8}
{"bond": "C-H", "radicals_formed": "CC(O)c1cc[c]o1 + [H]", "bond_dissociation_enthalpy_kcal_per_mol": 119.8}
{"bond": "C-C", "radicals_formed": "C[CH]O + [c]1ccco1", "bond_dissociation_enthalpy_kcal_per_mol": 107.7}
{"bond": "O-H", "radicals_formed": "CC([O])c1ccco1 + [H]", "bond_dissociation_enthalpy_kcal_per_mol": 107.2}
{"bond": "C-H", "radicals_formed": "[CH2]C(O)c1ccco1 + [H]", "bond_dissociation_enthalpy_kcal_per_mol": 103.4}
{"bond": "C-O", "radicals_formed": "C[CH]c1ccco1 + [OH]", "bond_dissociation_enthalpy_kcal_per_mol": 80.0}
{"bond": "C-H", "radicals_formed": "C[C](O)c1ccco1 + [H]", "bond_dissociation_enthalpy_kcal_per_mol": 79.7}
{"bond": "C-C", "radicals_formed": "[CH3] + O[CH]c1ccco1", "bond_dissociation_enthalpy_kcal_per_mol": 73.3}

C#CC1CCCC1C=C

{"bond": "C-H", "radicals_formed": "[C]#CC1CCCC1C=C + [H]", "bond_dissociation_enthalpy_kcal_per_mol": 133.1}
{"bond": "C-C", "radicals_formed": "[C]#C + C=CC1[CH]CCC1", "bond_dissociation_enthalpy_kcal_per_mol": 122.2}
{"bond": "C-H", "radicals_formed": "[CH]=CC1CCCC1C#C + [H]", "bond_dissociation_enthalpy_kcal_per_mol": 111.3}
{"bond": "C-H", "radicals_formed": "C#CC1CCCC1[C]=C + [H]", "bond_dissociation_enthalpy_kcal_per_mol": 108.2}
{"bond": "C-C", "radicals_formed": "C#CC1[CH]CCC1 + [CH]=C", "bond_dissociation_enthalpy_kcal_per_mol": 98.8}
{"bond": "C-H", "radicals_formed": "C#CC1CC[CH]C1C=C + [H]", "bond_dissociation_enthalpy_kcal_per_mol": 97.5}
{"bond": "C-H", "radicals_formed": "C#CC1[CH]CCC1C=C + [H]", "bond_dissociation_enthalpy_kcal_per_mol": 97.4}
{"bond": "C-H", "radicals_formed": "C#CC1C[CH]CC1C=C + [H]", "bond_dissociation_enthalpy_kcal_per_mol": 96.8}
{"bond": "C-H", "radicals_formed": "C#C[C]1CCCC1C=C + [H]", "bond_dissociation_enthalpy_kcal_per_mol": 85.2}
{"bond": "C-H", "radicals_formed": "C#CC1CCC[C]1C=C + [H]", "bond_dissociation_enthalpy_kcal_per_mol": 82.8}

CS(=O)(=O)C1CC(Cc2ccccc2)OC1=O

{"bond": "C-H", "radicals_formed": "CS(=O)(=O)C1CC(Cc2cc[c]cc2)OC1=O + [H]", "bond_dissociation_enthalpy_kcal_per_mol": 113.1}
{"bond": "C-H", "radicals_formed": "CS(=O)(=O)C1CC(Cc2c[c]ccc2)OC1=O + [H]", "bond_dissociation_enthalpy_kcal_per_mol": 113.0}
{"bond": "C-H", "radicals_formed": "CS(=O)(=O)C1CC(Cc2[c]cccc2)OC1=O + [H]", "bond_dissociation_enthalpy_kcal_per_mol": 112.5}
{"bond": "C-C", "radicals_formed": "[CH2]C1CC(S(C)(=O)=O)C(=O)O1 + [c]1ccccc1", "bond_dissociation_enthalpy_kcal_per_mol": 105.4}
{"bond": "C-H", "radicals_formed": "[CH2]S(=O)(=O)C1CC(Cc2ccccc2)OC1=O + [H]", "bond_dissociation_enthalpy_kcal_per_mol": 104.7}
{"bond": "C-H", "radicals_formed": "CS(=O)(=O)C1[CH]C(Cc2ccccc2)OC1=O + [H]", "bond_dissociation_enthalpy_kcal_per_mol": 99.2}
{"bond": "C-H", "radicals_formed": "CS(=O)(=O)C1C[C](Cc2ccccc2)OC1=O + [H]", "bond_dissociation_enthalpy_kcal_per_mol": 98.3}
{"bond": "C-H", "radicals_formed": "CS(=O)(=O)[C]1CC(Cc2ccccc2)OC1=O + [H]", "bond_dissociation_enthalpy_kcal_per_mol": 95.4}
{"bond": "C-H", "radicals_formed": "CS(=O)(=O)C1CC([CH]c2ccccc2)OC1=O + [H]", "bond_dissociation_enthalpy_kcal_per_mol": 90.8}
{"bond": "C-C", "radicals_formed": "CS(=O)(=O)C1C[CH]OC1=O + [CH2]c1ccccc1", "bond_dissociation_enthalpy_kcal_per_mol": 80.7}
{"bond": "C-S", "radicals_formed": "[CH3] + O=C1OC(Cc2ccccc2)CC1[S](=O)=O", "bond_dissociation_enthalpy_kcal_per_mol": 74.7}
{"bond": "C-S", "radicals_formed": "C[S](=O)=O + O=C1[CH]CC(Cc2ccccc2)O1", "bond_dissociation_enthalpy_kcal_per_mol": 66.3}

CC(=O)Nc1nc[nH]n1

{"bond": "C-H", "radicals_formed": "CC(=O)Nc1n[c][nH]n1 + [H]", "bond_dissociation_enthalpy_kcal_per_mol": 118.9}
{"bond": "C-N", "radicals_formed": "CC([NH])=O + [c]1nc[nH]n1", "bond_dissociation_enthalpy_kcal_per_mol": 117.6}
{"bond": "N-H", "radicals_formed": "CC(=O)[N]c1nc[nH]n1 + [H]", "bond_dissociation_enthalpy_kcal_per_mol": 100.9}
{"bond": "C-H", "radicals_formed": "[CH2]C(=O)Nc1nc[nH]n1 + [H]", "bond_dissociation_enthalpy_kcal_per_mol": 98.2}
{"bond": "N-H", "radicals_formed": "CC(=O)NC1=N[N]C=N1 + [H]", "bond_dissociation_enthalpy_kcal_per_mol": 96.7}
{"bond": "C-C", "radicals_formed": "[CH3] + O=[C]Nc1nc[nH]n1", "bond_dissociation_enthalpy_kcal_per_mol": 89.5}
{"bond": "C-N", "radicals_formed": "C[C]=O + [NH]c1nc[nH]n1", "bond_dissociation_enthalpy_kcal_per_mol": 85.8}